Bonds broken and formed, computed (isolated molecules, 298.15 K, bond dissociation enthalpies in kJ/mol, machine-learned potential, ±2 kJ/mol)

C=CCc1c[nH]c2ccccc12 + hydrogen bromide (Br) → Brc1c[nH]c2ccccc12 + propene (C=CC)
Broken: C-C in C=CCc1c[nH]c2ccccc12 400, Br-H in hydrogen bromide (Br) 365
Formed: C-Br in Brc1c[nH]c2ccccc12 367, C-H in propene (C=CC) 366
ΔH = 765 - 733 = 32 kJ/mol

CC(=O)Cc1c[nH]c2ccccc12 + water (O) → acetic acid (CC(=O)O) + Cc1c[nH]c2ccccc12
Broken: C-C in CC(=O)Cc1c[nH]c2ccccc12 298, O-H in water (O) 496
Formed: C-O in acetic acid (CC(=O)O) 457, C-H in Cc1c[nH]c2ccccc12 373
ΔH = 794 - 830 = -36 kJ/mol